Computed conformers of C[Si](C)(C)[C@]12C[C@H](CN)O[C@@]1(CN[C@H]1CNc3n[nH]nc3C1)N2 (gas phase, atoms numbered as in the SMILES, hydrogens last, from a machine-learned potential, ±0.1 kcal/mol)

conformer	shape	ΔE (kcal/mol)
1	C1-Si2-C5-C6 -175°; C6-C7-C8-N9 -178°; C7-C8-N9-H38 53°; O10-C11-C12-N13 -69°; C11-C12-N13-C14 166°	0.00
2	C1-Si2-C5-C6 68°; C6-C7-C8-N9 -56°; C7-C8-N9-H38 -177°; O10-C11-C12-N13 -70°; C11-C12-N13-C14 170°	0.10
3	C1-Si2-C5-C6 -64°; C6-C7-C8-N9 -57°; C7-C8-N9-H38 60°; O10-C11-C12-N13 -83°; C11-C12-N13-C14 48°	1.30
4	C1-Si2-C5-C6 -65°; C6-C7-C8-N9 -56°; C7-C8-N9-H38 177°; O10-C11-C12-N13 -75°; C11-C12-N13-C14 -170°	2.03
5	C1-Si2-C5-C6 -36°; C6-C7-C8-N9 -177°; C7-C8-N9-H38 -61°; O10-C11-C12-N13 71°; C11-C12-N13-C14 179°	2.98